# Calculated bond dissociation enthalpies of O=C(O)CC(=O)CS (isolated molecules, 298.15 K, ±0.5 kcal/mol)

{"bond": "C-S", "radicals_formed": "[CH2]C(=O)CC(=O)O + sulfanyl radical, [SH]", "bond_dissociation_enthalpy_kcal_per_mol": 68.8}
{"bond": "C-C", "radicals_formed": "O=[C]CC(=O)O + [CH2]S", "bond_dissociation_enthalpy_kcal_per_mol": 78.7}
{"bond": "C-C", "radicals_formed": "[CH2]C(=O)O + O=[C]CS", "bond_dissociation_enthalpy_kcal_per_mol": 79.0}
{"bond": "C-H", "radicals_formed": "O=C(O)CC(=O)[CH]S + hydrogen atom, [H]", "bond_dissociation_enthalpy_kcal_per_mol": 82.1}
{"bond": "C-C", "radicals_formed": "O=[C]O + [CH2]C(=O)CS", "bond_dissociation_enthalpy_kcal_per_mol": 85.5}
{"bond": "S-H", "radicals_formed": "O=C(O)CC(=O)C[S] + hydrogen atom, [H]", "bond_dissociation_enthalpy_kcal_per_mol": 87.3}
{"bond": "C-H", "radicals_formed": "O=C(O)[CH]C(=O)CS + hydrogen atom, [H]", "bond_dissociation_enthalpy_kcal_per_mol": 93.1}
{"bond": "C-O", "radicals_formed": "O=[C]CC(=O)CS + hydroxyl radical, [OH]", "bond_dissociation_enthalpy_kcal_per_mol": 109.3}
{"bond": "O-H", "radicals_formed": "[O]C(=O)CC(=O)CS + hydrogen atom, [H]", "bond_dissociation_enthalpy_kcal_per_mol": 110.9}